# Reaction enthalpies from bond strengths (computed, isolated molecules, 298.15 K, bond dissociation enthalpies in kJ/mol, machine-learned potential, ±2 kJ/mol)

c1nc2cnnnc2[nH]1 + hydrogen chloride, Cl -> Clc1nc2cnnnc2[nH]1 + hydrogen, [H][H]
Broken: C-H in c1nc2cnnnc2[nH]1 487.1, Cl-H in hydrogen chloride, Cl 431.1
Formed: C-Cl in Clc1nc2cnnnc2[nH]1 411.0, H-H in hydrogen, [H][H] 435.4
ΔH = 918.2 - 846.4 = 71.8 kJ/mol

O=CCNC(=O)Cc1ccccc1 + chloromethane, CCl -> CCNC(=O)Cc1ccccc1 + O=CCl
Broken: C-C in O=CCNC(=O)Cc1ccccc1 323.7, C-Cl in chloromethane, CCl 349.7
Formed: C-C in CCNC(=O)Cc1ccccc1 349.5, C-Cl in O=CCl 347.1
ΔH = 673.4 - 696.6 = -23.2 kJ/mol